## Reaction enthalpies from bond strengths, computed (gas phase, 298.15 K, bond dissociation enthalpies in kJ/mol, machine-learned potential, ±2 kJ/mol)

O=CCN=CC(=O)O + ammonia, N -> NCC=O + N=CC(=O)O; broken C-N in O=CCN=CC(=O)O 290.5, N-H in ammonia, N 448.6; formed C-N in NCC=O 331.9, N-H in N=CC(=O)O 390.7; ΔH 739.1 - 722.6 = 16.5 kJ/mol

CC(C)(C)C=CCC=O + chlorine, ClCl -> hydrogen chloride, Cl + CC(C)(C)C=CC(Cl)C=O; broken H-C in CC(C)(C)C=CCC=O 328.9, Cl-Cl in chlorine, ClCl 242.0; formed H-Cl in hydrogen chloride, Cl 431.1, C-Cl in CC(C)(C)C=CC(Cl)C=O 258.0; ΔH 570.9 - 689.1 = -118.2 kJ/mol

CNCCN + hydrogen peroxide, OO -> NCCNO + methanol, CO; broken N-C in CNCCN 338.4, O-O in hydrogen peroxide, OO 209.5; formed N-O in NCCNO 261.9, C-O in methanol, CO 384.1; ΔH 547.9 - 646.0 = -98.1 kJ/mol

COC(F)CP(C)C + hydrogen, [H][H] -> COCCP(C)C + hydrogen fluoride, F; broken C-F in COC(F)CP(C)C 491.0, H-H in hydrogen, [H][H] 435.4; formed C-H in COCCP(C)C 393.2, F-H in hydrogen fluoride, F 570.3; ΔH 926.4 - 963.5 = -37.1 kJ/mol